Electron affinities of radicals (computed, gas phase, 298.15 K, ±0.4 kcal/mol)

| radical | anion | electron affinity (kcal/mol) |
| --- | --- | --- |
| [NH]CNCS | [NH-]CNCS | 28.4 |
| CN(CCO)C(=O)[CH]N | CN(CCO)C(=O)[CH-]N | 30.6 |
| CSCC(=O)N[O] | CSCC(=O)N[O-] | 41.8 |
| C=C[N]C(S)C=C | C=C[N-]C(S)C=C | 42.9 |
| CS[CH]C(=O)NO | CS[CH-]C(=O)NO | 48.4 |
| NCNC[S] | NCNC[S-] | 51.8 |
| CS[CH]C(=O)NCBr | CS[CH-]C(=O)NCBr | 52.4 |
| O=NOCC(=O)[CH]Br | O=NOCC(=O)[CH-]Br | 57.9 |
| C=CNC([S])C=C | C=CNC([S-])C=C | 58.5 |
| N#CC([NH])(O)CC=O | N#CC([NH-])(O)CC=O | 58.9 |
| CN(CC[O])C(=O)CN | CN(CC[O-])C(=O)CN | 59.8 |
| CSCC(=O)[N]O | CSCC(=O)[N-]O | 60.5 |
| O=C[CH]C=NCCl | O=C[CH-]C=NCCl | 66.2 |
| [O]Cn1ccnn1 | [O-]Cn1ccnn1 | 71.2 |
| N#CC(N)(O)[CH]C=O | N#CC(N)(O)[CH-]C=O | 71.3 |
| N#CC(N)([O])CC=O | N#CC(N)([O-])CC=O | 80.6 |
| [O]C(=O)CC(Br)CO | O=C([O-])CC(Br)CO | 96.9 |